Electron affinities of radicals (computed, isolated molecules, 298.15 K, ±2 kJ/mol)

radical	anion	electron affinity (kJ/mol)
O=[N+]([O-])COC[S]	O=[N+]([O-])COC[S-]	273.1
[C]#CC1CN(S)CCO1	[C-]#CC1CN(S)CCO1	315.9
C#CC1CN([S])CCO1	C#CC1CN([S-])CCO1	155.9
[CH2]C(=O)C(=O)CN(C)C	[CH2-]C(=O)C(=O)CN(C)C	231.1
CC(=O)C(=O)[CH]N(C)C	CC(=O)C(=O)[CH-]N(C)C	144.3